**Conformers of FC(F)(F)[C@@H]1CSCN[C@@H]1NCc1ncccn1, calculated (gas phase, atoms numbered as in the SMILES, hydrogens last, ±0.004 eV)**

conformer: shape | relative energy (eV)
1: F1-C2-C5-C6 -155°; N9-C10-N11-C12 74°; C10-N11-C12-C13 70°; N11-C12-C13-N14 -167°; C2 on C5 axial; N11 on C10 equatorial | 0.000
2: F1-C2-C5-C6 -69°; N9-C10-N11-C12 60°; C10-N11-C12-C13 -80°; N11-C12-C13-N14 113°; C2 on C5 equatorial; N11 on C10 axial | 0.056
3: F1-C2-C5-C6 171°; N9-C10-N11-C12 141°; C10-N11-C12-C13 -157°; N11-C12-C13-N14 26°; C2 on C5 equatorial; N11 on C10 axial | 0.082
4: F1-C2-C5-C6 49°; N9-C10-N11-C12 64°; C10-N11-C12-C13 85°; N11-C12-C13-N14 94°; C2 on C5 equatorial; N11 on C10 axial | 0.089
5: F1-C2-C5-C6 50°; N9-C10-N11-C12 46°; C10-N11-C12-C13 62°; N11-C12-C13-N14 88°; C2 on C5 equatorial; N11 on C10 axial | 0.111